# Bonds broken and formed (calculated, isolated molecules, 298.15 K, bond dissociation enthalpies in kJ/mol, machine-learned potential, ±2 kJ/mol)

CC(C)CC(C)[N+](=O)[O-] + hydrogen peroxide (OO) -> 2-propanol (CC(C)O) + CC(CO)[N+](=O)[O-]
Broken: C-C in CC(C)CC(C)[N+](=O)[O-] 376, O-O in hydrogen peroxide (OO) 210
Formed: C-O in 2-propanol (CC(C)O) 399, C-O in CC(CO)[N+](=O)[O-] 403
ΔH = 586 - 802 = -216 kJ/mol